**Bond strengths, computed (isolated molecules, 298.15 K, ±0.02 eV)**

**CCN1C=CC=CC1**

bond	radicals formed	bond dissociation enthalpy (eV)
C-H	CCN1C=[C]C=CC1 + [H]	5.018
C-H	CCN1C=CC=[C]C1 + [H]	4.856
C-H	CCN1C=C[C]=CC1 + [H]	4.810
C-H	CCN1[C]=CC=CC1 + [H]	4.658
C-H	[CH2]CN1C=CC=CC1 + [H]	4.391
C-H	C[CH]N1C=CC=CC1 + [H]	3.836
C-C	[CH3] + [CH2]N1C=CC=CC1	3.435
C-H	CCN1[CH]C=CC=C1 + [H]	2.924
C-N	[CH2]C + C1=CC[N]C=C1	2.635

**CN1C=CC=CC1**

bond	radicals formed	bond dissociation enthalpy (eV)
C-H	CN1C=[C]C=CC1 + [H]	5.013
C-H	CN1C=CC=[C]C1 + [H]	4.867
C-H	CN1C=C[C]=CC1 + [H]	4.819
C-H	CN1[C]=CC=CC1 + [H]	4.701
C-H	[CH2]N1C=CC=CC1 + [H]	3.913
C-H	CN1[CH]C=CC=C1 + [H]	2.969
C-N	[CH3] + C1=CC[N]C=C1	2.634

**CON1C=CC=CC1**

bond	radicals formed	bond dissociation enthalpy (eV)
C-H	CON1C=[C]C=CC1 + [H]	4.986
C-H	CON1C=CC=[C]C1 + [H]	4.871
C-H	CON1C=C[C]=CC1 + [H]	4.846
C-H	CON1[C]=CC=CC1 + [H]	4.605
C-H	[CH2]ON1C=CC=CC1 + [H]	4.214
C-H	CON1[CH]C=CC=C1 + [H]	3.026
C-O	[CH3] + [O]N1C=CC=CC1	2.013
N-O	C[O] + C1=CC[N]C=C1	1.389

**CS(=O)N1C=CC=CC1**

bond	radicals formed	bond dissociation enthalpy (eV)
C-H	CS(=O)N1C=[C]C=CC1 + [H]	5.008
C-H	CS(=O)N1C=CC=[C]C1 + [H]	4.857
C-H	CS(=O)N1C=C[C]=CC1 + [H]	4.848
C-H	CS(=O)N1[C]=CC=CC1 + [H]	4.736
C-H	[CH2]S(=O)N1C=CC=CC1 + [H]	4.400
C-H	CS(=O)N1[CH]C=CC=C1 + [H]	3.054
C-S	[CH3] + O=[S]N1C=CC=CC1	2.330
N-S	C[S]=O + C1=CC[N]C=C1	1.330